Enthalpies of isomers of C5H3F3 (computed, isolated molecules, 298.15 K, ±0.008 eV):

isomer,enthalpy above the lowest of these (eV)
C#C/C=C/C(F)(F)F,0.000
C#C/C=C\C(F)(F)F,0.106